Geometry of N#C[C@](N)(CF)CC(N)=O, C5H8FN3O (calculated, gas phase, Å, at the energy minimum)

18
C5H8FN3O
O -2.1657 0.8360 0.7227
H -0.1196 -0.1771 -1.6294
H -0.8674 -0.3517 1.8630
H 1.0113 -2.4280 -0.1691
C 1.5408 -1.4870 -0.0362
H -2.1685 2.6177 -1.0042
N -0.0208 -0.8754 1.6652
C -1.5277 0.8263 -0.3166
F 2.1298 -1.1291 -1.2326
C 1.2381 0.8817 0.5092
N -1.6328 1.8032 -1.2468
C 0.5385 -0.4245 0.4037
H -0.9732 1.8708 -1.9980
H 0.6326 -0.7277 2.4225
C -0.5722 -0.3030 -0.6479
N 1.7676 1.9048 0.6145
H 2.3250 -1.6011 0.7113
H -1.1357 -1.2358 -0.6314

Rotational constants (GHz): 1.853, 0.951, 0.923